Isomers of C9H10O2, computed (gas phase, 298.15 K, ±0.02 eV)

isomer: relative enthalpy (eV)
C#CCCC=C=CCC(=O)O: 3.499
Cc1ccc(COC=O)cc1: 0.620
C#C[C@@H]1C[C@@H](C=O)CCC1=O: 2.692
COC(=O)[C@H]1[C@@H]2C=CC=C[C@@H]21: 1.920
C#CCOC(=O)/C=C/C(=C)C: 3.276
COc1cccc(C(C)=O)c1: 1.065
CCC(=O)c1cccc(O)c1: 0.612
C=CO[C@@H](C=C)c1ccco1: 3.123
O=C(O)CC1C=CC=CC=C1: 1.405
Cc1cccc(CC(=O)O)c1: 0.000
O=CC[C@@H](O)c1ccccc1: 1.042
C#C[C@@H]1C(=O)OC[C@H]1CC=C: 2.936